**Computed effects of one substituent (isolated molecules, 298.15 K, ±0.6 kcal/mol)**

Bond dissociation enthalpy:

substituent: molecule; product; bond dissociation enthalpy (kcal/mol)
aminomethyl: NCc1cccc(NC[N+](=O)[O-])c1; NCc1[c]ccc(NC[N+](=O)[O-])c1 + [H]; 113.6
phenyl: O=[N+]([O-])CNc1cccc(-c2ccccc2)c1; O=[N+]([O-])CNc1cc[c]c(-c2ccccc2)c1 + [H]; 113.7
mercapto: O=[N+]([O-])CNc1cccc(S)c1; O=[N+]([O-])CNc1cc[c]c(S)c1 + [H]; 114.0
cyano: N#Cc1cccc(NC[N+](=O)[O-])c1; N#Cc1[c]ccc(NC[N+](=O)[O-])c1 + [H]; 115.7
nitro: O=[N+]([O-])CNc1cccc([N+](=O)[O-])c1; O=[N+]([O-])CNc1cc[c]c([N+](=O)[O-])c1 + [H]; 116.7

Deprotonation enthalpy:

substituent: molecule; product; deprotonation enthalpy (kcal/mol)
formyl: O=Cc1cc(-c2ccccc2)n[nH]1; O=Cc1cc(-c2ccccc2)n[n-]1; 334.0
acetoxy: CC(=O)Oc1cc(-c2ccccc2)n[nH]1; CC(=O)Oc1cc(-c2ccccc2)n[n-]1; 337.3
hydroxymethyl: OCc1cc(-c2ccccc2)n[nH]1; OCc1cc(-c2ccccc2)n[n-]1; 340.1
vinyl: C=Cc1cc(-c2ccccc2)n[nH]1; C=Cc1cc(-c2ccccc2)n[n-]1; 342.5
benzyl: c1ccc(Cc2cc(-c3ccccc3)n[nH]2)cc1; c1ccc(Cc2cc(-c3ccccc3)n[n-]2)cc1; 344.1